Reaction energies (calculated, gas phase, 298.15 K, ±0.03 eV)

{"reaction": "CN(C)C1CCN(O)CC1 + chlorine, ClCl → CN(CCl)C1CCN(O)CC1 + hydrogen chloride, Cl", "heat_of_reaction_ev": -1.525, "gibbs_energy_of_reaction_ev": -1.499}
{"reaction": "CN(C)C1CCN(O)CC1 + chlorine, ClCl → CN(C)C1CCN(O)C(Cl)C1 + hydrogen chloride, Cl", "heat_of_reaction_ev": -1.492, "gibbs_energy_of_reaction_ev": -1.448}
{"reaction": "CN(C)C1CCN(S(C)(=O)=O)CC1 + chlorine, ClCl → CN(C)C1(Cl)CCN(S(C)(=O)=O)CC1 + hydrogen chloride, Cl", "heat_of_reaction_ev": -1.532, "gibbs_energy_of_reaction_ev": -1.499}
{"reaction": "CN(C)C1CCN(S(C)(=O)=O)CC1 + chlorine, ClCl → CN(C)C1CCN(S(C)(=O)=O)C(Cl)C1 + hydrogen chloride, Cl", "heat_of_reaction_ev": -1.476, "gibbs_energy_of_reaction_ev": -1.442}
{"reaction": "CN(C)C1CCN([N+](=O)[O-])CC1 + chlorine, ClCl → CN(CCl)C1CCN([N+](=O)[O-])CC1 + hydrogen chloride, Cl", "heat_of_reaction_ev": -1.483, "gibbs_energy_of_reaction_ev": -1.466}
{"reaction": "CN(C)C1CCN([N+](=O)[O-])CC1 + chlorine, ClCl → CN(C)C1CCN([N+](=O)[O-])C(Cl)C1 + hydrogen chloride, Cl", "heat_of_reaction_ev": -1.370, "gibbs_energy_of_reaction_ev": -1.343}